Acidities of OCc1ccc(S)nn1 (computed, isolated molecules, 298.15 K, from a machine-learned potential, ±0.02 eV):

ion formed: atom | deprotonation enthalpy (eV)
- OCc1ccc([S-])nn1: S | 14.313
- [O-]Cc1ccc(S)nn1: O | 15.692